Geometry of N#CC[C@@H](NBr)C(=O)O, C4H5BrN2O2, calculated (isolated molecules, Å, at the energy minimum):

Rotational constants (GHz): 1.152, 1.073, 0.637

14
N#CC[C@@H](NBr)C(=O)O C4H5BrN2O2
C 0.77 -0.71 0.76
C 0.76 -0.14 2.10
H -1.34 0.81 -1.94
O 0.06 -1.82 -1.69
N 0.69 0.38 3.14
H -1.34 -0.45 0.44
H 1.71 -0.48 0.27
H 0.68 -1.79 0.81
Br 1.10 2.11 -0.74
C -0.40 -0.14 -0.04
N -0.51 1.31 -0.13
H -0.64 1.70 0.80
O -1.10 -0.04 -2.35
C -0.43 -0.75 -1.44